**Calculated isomers of C10H10F3N (gas phase, 298.15 K, ±0.6 kcal/mol)**

isomer: relative enthalpy (kcal/mol)
C/C=N/Cc1ccc(C(F)(F)F)cc1: 0.0
C/N=C/Cc1ccc(C(F)(F)F)cc1: 1.2
NC/C=C/c1cccc(C(F)(F)F)c1: 1.6
C=CCNc1cccc(C(F)(F)F)c1: 5.8